**Enthalpies of homolysis (computed, isolated molecules, 298.15 K, machine-learned potential, ±0.03 eV)**

**CSCNC(=O)CN**

bond: radicals formed, enthalpy of homolysis (eV)
N-H: CSC[N]C(=O)CN + [H], 4.720
N-H: CSCNC(=O)C[NH] + [H], 4.329
C-N: CSC[NH] + NC[C]=O, 4.242
C-H: [CH2]SCNC(=O)CN + [H], 4.082
C-H: CS[CH]NC(=O)CN + [H], 3.957
C-N: [CH2]SC + [NH]C(=O)CN, 3.933
C-N: [CH2]C(=O)NCSC + [NH2], 3.648
C-H: CSCNC(=O)[CH]N + [H], 3.585
C-C: CSCN[C]=O + [CH2]N, 3.584
C-S: [CH3] + NCC(=O)NC[S], 3.253
C-S: C[S] + [CH2]NC(=O)CN, 2.904

**C[Si](C)(C)C(N)C(=O)NCOc1ccccc1**

N-H: C[Si](C)(C)C(N)C(=O)[N]COc1ccccc1 + [H], 4.940
C-H: C[Si](C)(C)C(N)C(=O)NCOc1cc[c]cc1 + [H], 4.921
C-H: C[Si](C)(C)C(N)C(=O)NCOc1[c]cccc1 + [H], 4.903
C-H: C[Si](C)(C)C(N)C(=O)NCOc1c[c]ccc1 + [H], 4.878
C-O: C[Si](C)(C)C(N)C(=O)NC[O] + [c]1ccccc1, 4.479
C-N: C[Si](C)(C)C(N)C([NH])=O + [CH2]Oc1ccccc1, 4.403
C-H: [CH2][Si](C)(C)C(N)C(=O)NCOc1ccccc1 + [H], 4.367
C-N: C[Si](C)(C)C(N)[C]=O + [NH]COc1ccccc1, 4.325
C-H: C[Si](C)(C)C(N)C(=O)N[CH]Oc1ccccc1 + [H], 4.182
N-H: C[Si](C)(C)C([NH])C(=O)NCOc1ccccc1 + [H], 4.092
C-Si: [CH3] + C[Si](C)C(N)C(=O)NCOc1ccccc1, 3.999
C-H: C[Si](C)(C)[C](N)C(=O)NCOc1ccccc1 + [H], 3.649
C-N: C[Si](C)(C)[CH]C(=O)NCOc1ccccc1 + [NH2], 3.647
C-C: C[Si](C)(C)[CH]N + O=[C]NCOc1ccccc1, 3.594
C-Si: C[Si](C)C + N[CH]C(=O)NCOc1ccccc1, 3.263
C-O: [CH2]NC(=O)C(N)[Si](C)(C)C + [O]c1ccccc1, 2.805

**C[Si](C)(C)CNC(=O)C(N)C(F)(F)F**

C-F: C[Si](C)(C)CNC(=O)C(N)[C](F)F + [F], 5.466
N-H: C[Si](C)(C)CNC(=O)C([NH])C(F)(F)F + [H], 4.450
N-H: C[Si](C)(C)C[N]C(=O)C(N)C(F)(F)F + [H], 4.394
C-H: [CH2][Si](C)(C)CNC(=O)C(N)C(F)(F)F + [H], 4.387
C-N: C[Si](C)(C)C[NH] + NC([C]=O)C(F)(F)F, 4.191
C-N: [CH2][Si](C)(C)C + [NH]C(=O)C(N)C(F)(F)F, 4.117
C-Si: [CH3] + C[Si](C)CNC(=O)C(N)C(F)(F)F, 4.035
C-H: C[Si](C)(C)[CH]NC(=O)C(N)C(F)(F)F + [H], 3.887
C-N: C[Si](C)(C)CNC(=O)[CH]C(F)(F)F + [NH2], 3.745
C-H: C[Si](C)(C)CNC(=O)[C](N)C(F)(F)F + [H], 3.619
C-Si: C[Si](C)C + [CH2]NC(=O)C(N)C(F)(F)F, 3.592
C-C: C[Si](C)(C)CNC(=O)[CH]N + F[C](F)F, 3.530
C-C: C[Si](C)(C)CN[C]=O + N[CH]C(F)(F)F, 3.438

**Cc1ccc(C(N)C(=O)NCP(C)C)cc1**

C-H: Cc1c[c]c(C(N)C(=O)NCP(C)C)cc1 + [H], 4.914
C-H: Cc1[c]cc(C(N)C(=O)NCP(C)C)cc1 + [H], 4.879
N-H: Cc1ccc(C(N)C(=O)[N]CP(C)C)cc1 + [H], 4.621
C-C: [CH3] + CP(C)CNC(=O)C(N)c1cc[c]cc1, 4.421
N-H: Cc1ccc(C([NH])C(=O)NCP(C)C)cc1 + [H], 4.363
C-N: Cc1ccc(C(N)[C]=O)cc1 + CP(C)C[NH], 4.245
C-H: [CH2]P(C)CNC(=O)C(N)c1ccc(C)cc1 + [H], 4.235
C-N: Cc1ccc(C(N)C([NH])=O)cc1 + [CH2]P(C)C, 4.017
C-H: Cc1ccc(C(N)C(=O)N[CH]P(C)C)cc1 + [H], 3.973
C-C: Cc1cc[c]cc1 + CP(C)CNC(=O)[CH]N, 3.959
C-H: [CH2]c1ccc(C(N)C(=O)NCP(C)C)cc1 + [H], 3.896
C-H: Cc1ccc([C](N)C(=O)NCP(C)C)cc1 + [H], 3.492
C-P: C[P]CNC(=O)C(N)c1ccc(C)cc1 + [CH3], 3.278
C-N: Cc1ccc([CH]C(=O)NCP(C)C)cc1 + [NH2], 3.165
C-C: Cc1ccc([CH]N)cc1 + CP(C)CN[C]=O, 3.084
C-P: [CH2]NC(=O)C(N)c1ccc(C)cc1 + C[P]C, 2.859

**Cc1ccc(CNC(=O)C(C)N)cc1**

C-H: Cc1[c]cc(CNC(=O)C(C)N)cc1 + [H], 4.874
C-H: Cc1c[c]c(CNC(=O)C(C)N)cc1 + [H], 4.860
N-H: Cc1ccc(C[N]C(=O)C(C)N)cc1 + [H], 4.700
C-C: [CH3] + CC(N)C(=O)NCc1cc[c]cc1, 4.467
C-H: [CH2]C(N)C(=O)NCc1ccc(C)cc1 + [H], 4.433
N-H: Cc1ccc(CNC(=O)C(C)[NH])cc1 + [H], 4.356
C-N: Cc1ccc(C[NH])cc1 + CC(N)[C]=O, 4.278
C-C: Cc1cc[c]cc1 + [CH2]NC(=O)C(C)N, 4.164
C-H: [CH2]c1ccc(CNC(=O)C(C)N)cc1 + [H], 3.865
C-N: [CH2]c1ccc(C)cc1 + CC(N)C([NH])=O, 3.711
C-H: C[C](N)C(=O)NCc1ccc(C)cc1 + [H], 3.596
C-C: Cc1ccc(CN[C]=O)cc1 + C[CH]N, 3.593
C-N: C[CH]C(=O)NCc1ccc(C)cc1 + [NH2], 3.572
C-H: Cc1ccc([CH]NC(=O)C(C)N)cc1 + [H], 3.540
C-C: Cc1ccc(CNC(=O)[CH]N)cc1 + [CH3], 3.229

**Cc1ccc(CNC(=O)C(N)Br)cc1**

C-H: Cc1c[c]c(CNC(=O)C(N)Br)cc1 + [H], 4.907
C-H: Cc1[c]cc(CNC(=O)C(N)Br)cc1 + [H], 4.882
N-H: Cc1ccc(C[N]C(=O)C(N)Br)cc1 + [H], 4.710
N-H: Cc1ccc(CNC(=O)C([NH])Br)cc1 + [H], 4.510
C-C: [CH3] + NC(Br)C(=O)NCc1cc[c]cc1, 4.489
C-N: Cc1ccc(C[NH])cc1 + NC(Br)[C]=O, 4.394
C-C: Cc1cc[c]cc1 + [CH2]NC(=O)C(N)Br, 4.221
C-H: [CH2]c1ccc(CNC(=O)C(N)Br)cc1 + [H], 4.028
C-H: Cc1ccc(CNC(=O)[C](N)Br)cc1 + [H], 3.766
C-N: Cc1ccc(CNC(=O)[CH]Br)cc1 + [NH2], 3.737
C-C: Cc1ccc(CN[C]=O)cc1 + N[CH]Br, 3.706
C-N: [CH2]c1ccc(C)cc1 + [NH]C(=O)C(N)Br, 3.697
C-H: Cc1ccc([CH]NC(=O)C(N)Br)cc1 + [H], 3.612
C-Br: Cc1ccc(CNC(=O)[CH]N)cc1 + [Br], 2.475

**Cc1ccc(CNC(=O)C(N)C=O)cc1**

N-H: Cc1ccc(C[N]C(=O)C(N)C=O)cc1 + [H], 4.909
C-H: Cc1[c]cc(CNC(=O)C(N)C=O)cc1 + [H], 4.878
C-H: Cc1c[c]c(CNC(=O)C(N)C=O)cc1 + [H], 4.874
C-C: [CH3] + NC(C=O)C(=O)NCc1cc[c]cc1, 4.481
C-N: Cc1ccc(C[NH])cc1 + NC([C]=O)C=O, 4.451
N-H: Cc1ccc(CNC(=O)C([NH])C=O)cc1 + [H], 4.424
C-C: Cc1cc[c]cc1 + [CH2]NC(=O)C(N)C=O, 4.170
C-H: Cc1ccc(CNC(=O)C(N)[C]=O)cc1 + [H], 4.052
C-H: [CH2]c1ccc(CNC(=O)C(N)C=O)cc1 + [H], 3.878
C-N: [CH2]c1ccc(C)cc1 + [NH]C(=O)C(N)C=O, 3.862
C-H: Cc1ccc([CH]NC(=O)C(N)C=O)cc1 + [H], 3.552
C-N: Cc1ccc(CNC(=O)[CH]C=O)cc1 + [NH2], 3.453
C-H: Cc1ccc(CNC(=O)[C](N)C=O)cc1 + [H], 3.318
C-C: Cc1ccc(CNC(=O)[CH]N)cc1 + [CH]=O, 3.002
C-C: Cc1ccc(CN[C]=O)cc1 + N[CH]C=O, 2.878

**Cc1ccc(CNC(=O)C(N)S(C)=O)cc1**

N-H: Cc1ccc(C[N]C(=O)C(N)S(C)=O)cc1 + [H], 4.963
C-H: Cc1[c]cc(CNC(=O)C(N)S(C)=O)cc1 + [H], 4.958
C-H: Cc1c[c]c(CNC(=O)C(N)S(C)=O)cc1 + [H], 4.957
C-N: Cc1ccc(C[NH])cc1 + CS(=O)C(N)[C]=O, 4.592
N-H: Cc1ccc(CNC(=O)C([NH])S(C)=O)cc1 + [H], 4.499
C-C: [CH3] + CS(=O)C(N)C(=O)NCc1cc[c]cc1, 4.482
C-H: [CH2]S(=O)C(N)C(=O)NCc1ccc(C)cc1 + [H], 4.474
C-C: Cc1cc[c]cc1 + [CH2]NC(=O)C(N)S(C)=O, 4.235
C-H: [CH2]c1ccc(CNC(=O)C(N)S(C)=O)cc1 + [H], 3.959
C-N: Cc1ccc(CNC(=O)[CH]S(C)=O)cc1 + [NH2], 3.822
C-N: [CH2]c1ccc(C)cc1 + CS(=O)C(N)C([NH])=O, 3.778
C-H: Cc1ccc([CH]NC(=O)C(N)S(C)=O)cc1 + [H], 3.764
C-H: Cc1ccc(CNC(=O)[C](N)S(C)=O)cc1 + [H], 3.761
C-C: Cc1ccc(CN[C]=O)cc1 + CS(=O)[CH]N, 3.677
C-S: Cc1ccc(CNC(=O)C(N)[S]=O)cc1 + [CH3], 2.568
C-S: Cc1ccc(CNC(=O)[CH]N)cc1 + C[S]=O, 1.905